## Electron affinities of radicals, calculated (gas phase, 298.15 K, ±2 kJ/mol)

| radical | anion | electron affinity (kJ/mol) |
| --- | --- | --- |
| CC(C)(C)c1cc(C[O])no1 | CC(C)(C)c1cc(C[O-])no1 | 218.6 |
| [CH2]S(=O)(=O)C1CCCC(Cc2ccccc2)C1 | [CH2-]S(=O)(=O)C1CCCC(Cc2ccccc2)C1 | 219.3 |
| CS(=O)(=O)[C]1CCCC(Cc2ccccc2)C1 | CS(=O)(=O)[C-]1CCCC(Cc2ccccc2)C1 | 178.3 |
| [NH]c1cccc2sncc12 | [NH-]c1cccc2sncc12 | 211.6 |
| COC(=O)[CH]S(=O)(=O)NCN | COC(=O)[CH-]S(=O)(=O)NCN | 292.3 |
| COC(=O)CS(=O)(=O)[N]CN | COC(=O)CS(=O)(=O)[N-]CN | 324.1 |
| [NH]Cc1ncc(F)cn1 | [NH-]Cc1ncc(F)cn1 | 108.6 |